Reaction enthalpies from bond strengths (computed, gas phase, 298.15 K, bond dissociation enthalpies in kJ/mol, from a machine-learned potential, ±2 kJ/mol):

Fc1cc(C2CC2)on1 + chlorine (ClCl) -> Fc1cc(C2(Cl)CC2)on1 + hydrogen chloride (Cl)
Broken: C-H in Fc1cc(C2CC2)on1 412.2, Cl-Cl in chlorine (ClCl) 242.0
Formed: C-Cl in Fc1cc(C2(Cl)CC2)on1 329.2, H-Cl in hydrogen chloride (Cl) 431.1
ΔH = 654.2 - 760.3 = -106.1 kJ/mol